Computed bonds broken and formed (gas phase, 298.15 K, bond dissociation enthalpies in kJ/mol, ±1.9 kJ/mol):

C#CNC(=S)NN + methane, C → CNC(=S)NN + acetylene, C#C; broken N-C in C#CNC(=S)NN 472.4, C-H in methane, C 438.0; formed N-C in CNC(=S)NN 338.5, C-H in acetylene, C#C 557.2; ΔH 910.4 - 895.7 = 14.7 kJ/mol